Bonds broken and formed (calculated, isolated molecules, 298.15 K, bond dissociation enthalpies in kcal/mol, machine-learned potential, ±0.5 kcal/mol)

O=[N+]([O-])OCO + C → C[N+](=O)[O-] + OCO: ΔH -21.2 kcal/mol
  broken: N-O in O=[N+]([O-])OCO 39.6, C-H in C 104.7
  formed: N-C in C[N+](=O)[O-] 60.5, O-H in OCO 105.0

O=[N+]([O-])OCOC(F)(F)F + C → COC(F)(F)F + CO[N+](=O)[O-]: ΔH 5.5 kcal/mol
  broken: O-C in O=[N+]([O-])OCOC(F)(F)F 98.3, C-H in C 104.7
  formed: O-C in COC(F)(F)F 97.3, C-H in CO[N+](=O)[O-] 100.2